**Electron affinities of radicals, computed (isolated molecules, 298.15 K, machine-learned potential, ±2 kJ/mol)**

radical              anion                 electron affinity (kJ/mol)
COC(CN)=N[CH]C#N     COC(CN)=N[CH-]C#N     153
COC(C[NH])=NCC#N     COC(C[NH-])=NCC#N     155
OC[N]c1ccccc1        OC[N-]c1ccccc1        188
[C-]#[N+]C[CH]C#N    [C-]#[N+]C[CH-]C#N    216
[O]CNc1ccccc1        [O-]CNc1ccccc1        236
CN=C([CH]C#N)C(N)=O  CN=C([CH-]C#N)C(N)=O  258
NC(=O)CC(=O)[CH]CO   NC(=O)CC(=O)[CH-]CO   268
NC(=O)[CH]C(=O)CCO   NC(=O)[CH-]C(=O)CCO   313
[NH]C(=O)CC(=O)CCO   [NH-]C(=O)CC(=O)CCO   345
CN=C(CC#N)C([NH])=O  CN=C(CC#N)C([NH-])=O  353
[C]#Cc1ccncc1F       [C-]#Cc1ccncc1F       362